# Isomers, computed (gas phase, 298.15 K)

## C7H15NO3S2 (±0.02 eV)

isomer: relative enthalpy (eV)
CO[C@@H]1CS[C@@H](C)[C@H](S(N)(=O)=O)C1: 0.298
NS(=O)(=O)[C@@H]1CC[C@H](CCO)CS1: 0.033
NS(=O)(=O)[C@@H]1SCCC[C@@H]1CCO: 0.000

## C7H10N4O2 (±0.01 eV)

COC(=O)N(C)/C=C/c1nnc[nH]1: 0.000
COC(=O)N(C)/C=C\c1nnc[nH]1: 0.179

## C5H4N6OS (±0.02 eV)

O[C@@H](c1ccnnn1)c1nnsn1: 1.881
O=C(Nc1nn[nH]n1)c1cnsc1: 0.117
O=C(Cn1cnnn1)c1cnns1: 1.670
O=C(Nc1ccns1)c1nnn[nH]1: 0.000
C(=N\c1c[nH]nn1)/Oc1csnn1: 1.629

## C16H25N3OS (±0.013 eV)

c1nc2c(n1C[C@@]13CCCCS[C@@H]1CNCC3)CCOC2: 0.012
c1nc2c(n1C[C@@]13CCCCS[C@H]1CNCC3)CCOC2: 0.000